Heats of reaction, calculated (isolated molecules, 298.15 K, machine-learned potential, ±0.03 eV)

reaction,ΔH (eV),Gibbs energy of reaction (eV)
CN(C)c1nccc(C(C)(C)C)n1 + C (methane) ⇌ CC (ethane) + CC(C)c1ccnc(N(C)C)n1,0.190,0.121
C#Cc1cc(C(N)=O)cc(C(=O)O)c1 + C (methane) ⇌ C#Cc1cc(C)cc(C(N)=O)c1 + O=CO (formic acid),0.389,0.271
CCOC1CCSC(O)C1 + OO (hydrogen peroxide) ⇌ CCOC1CCS(=O)C(O)C1 + O (water),-2.239,-2.165